Calculated conformers (gas phase, atoms numbered as in the SMILES, hydrogens last, from a machine-learned potential, ±0.1 kcal/mol):

O=[N+]([O-])C[C@@H](O)[C@@H](O)B(O)O

conformer,shape,ΔE (kcal/mol)
1,O1-N2-C4-C5 159°; N2-C4-C5-O6 69°; C4-C5-O6-H15 -60°; C4-C5-C7-O8 55°; C5-C7-O8-H17 137°; hydrogen bond O6-H···O3 2.04 Å; hydrogen bond O8-H···O11 2.15 Å; hydrogen bond O10-H···O6 1.95 Å,0.00
2,O1-N2-C4-C5 53°; N2-C4-C5-O6 68°; C4-C5-O6-H15 179°; C4-C5-C7-O8 178°; C5-C7-O8-H17 -74°; hydrogen bond O11-H···O8 2.13 Å,3.71
3,O1-N2-C4-C5 106°; N2-C4-C5-O6 180°; C4-C5-O6-H15 -179°; C4-C5-C7-O8 179°; C5-C7-O8-H17 179°; hydrogen bond O11-H···O6 1.99 Å,5.67

19
O=[N+]([O-])C[C@@H](O)[C@@H](O)B(O)O conformer 1, 0.00 kcal/mol
O 2.7299 -0.6554 -2.7939
N 2.3713 -0.3174 -1.6841
O 3.1123 -0.2273 -0.7073
C 0.9291 0.0442 -1.5073
C 0.4837 -0.0490 -0.0639
O 1.0879 0.9568 0.7374
C -1.0244 0.1755 0.0182
O -1.6555 -0.7581 -0.8534
B -1.5704 0.0910 1.5096
O -0.9262 0.6161 2.5740
O -2.7600 -0.5559 1.6615
H 0.3650 -0.6266 -2.1462
H 0.8412 1.0665 -1.8730
H 0.7274 -1.0436 0.3215
H 2.0390 0.8102 0.6786
H -1.2047 1.1949 -0.3536
H -2.4225 -1.1076 -0.3930
H -0.0711 0.9740 2.3000
H -3.0521 -0.5882 2.5749

19
O=[N+]([O-])C[C@@H](O)[C@@H](O)B(O)O conformer 2, 3.71 kcal/mol
O -2.1813 2.1569 -1.5014
N -1.8682 2.1128 -0.3209
O -1.9962 3.0235 0.4775
C -1.3112 0.8202 0.1899
C -0.1571 0.3809 -0.6786
O 0.8887 1.3084 -0.4654
C 0.3120 -1.0359 -0.3625
O 1.3734 -1.3692 -1.2754
B 0.9248 -1.2085 1.0981
O 0.1366 -0.9404 2.1712
O 2.1939 -1.6459 1.2637
H -1.0080 0.9922 1.2146
H -2.1315 0.1076 0.1441
H -0.4869 0.4166 -1.7230
H 1.6344 1.0256 -1.0020
H -0.5284 -1.7263 -0.4956
H 1.0031 -1.5310 -2.1454
H 0.5960 -1.0820 3.0020
H 2.6059 -1.8056 0.4093

19
O=[N+]([O-])C[C@@H](O)[C@@H](O)B(O)O conformer 3, 5.67 kcal/mol
O -0.1447 0.5053 -2.7639
N 0.9231 0.4950 -2.1710
O 1.9509 -0.0316 -2.5681
C 0.9715 1.1397 -0.8296
C 1.0419 0.0615 0.2389
O 1.0896 0.7742 1.4725
C -0.1374 -0.8938 0.2214
O 0.1669 -1.8151 1.2939
B -1.5575 -0.2233 0.5194
O -2.6531 -0.9240 0.1273
O -1.7004 0.9419 1.2005
H 0.0764 1.7461 -0.7372
H 1.8679 1.7502 -0.7994
H 1.9623 -0.5117 0.1065
H 1.1454 0.1039 2.1619
H -0.1425 -1.4313 -0.7319
H -0.5478 -2.4524 1.3553
H -3.4700 -0.5004 0.4015
H -0.8425 1.2660 1.5022

O=[N+]([O-])C[C@@H](O)[C@H](O)B(O)O

conformer,shape,ΔE (kcal/mol)
1,O1-N2-C4-C5 -9°; N2-C4-C5-O6 67°; C4-C5-O6-H15 -69°; C4-C5-C7-O8 -172°; C5-C7-O8-H17 43°; hydrogen bond O6-H···O1 2.13 Å; hydrogen bond O8-H···O6 2.12 Å; hydrogen bond O10-H···O8 2.09 Å,0.00
2,O1-N2-C4-C5 157°; N2-C4-C5-O6 70°; C4-C5-O6-H15 -61°; C4-C5-C7-O8 63°; C5-C7-O8-H17 -144°; hydrogen bond O6-H···O3 2.06 Å; hydrogen bond O8-H···O11 2.20 Å; hydrogen bond O10-H···O6 1.97 Å,0.65
3,O1-N2-C4-C5 -90°; N2-C4-C5-O6 180°; C4-C5-O6-H15 -166°; C4-C5-C7-O8 -41°; C5-C7-O8-H17 76°; hydrogen bond O8-H···O3 2.07 Å; hydrogen bond O10-H···O8 2.17 Å,2.09
4,O1-N2-C4-C5 -130°; N2-C4-C5-O6 65°; C4-C5-O6-H15 -160°; C4-C5-C7-O8 -55°; C5-C7-O8-H17 -55°; hydrogen bond O6-H···O11 2.28 Å,10.05
5,O1-N2-C4-C5 48°; N2-C4-C5-O6 66°; C4-C5-O6-H15 -161°; C4-C5-C7-O8 54°; C5-C7-O8-H17 179°,12.28

19
O=[N+]([O-])C[C@@H](O)[C@H](O)B(O)O conformer 1, 0.00 kcal/mol
O -0.9855 -2.8679 0.8695
N -0.3708 -2.1445 1.6463
O 0.0704 -2.4975 2.7223
C -0.1469 -0.7109 1.2678
C -0.5609 -0.4250 -0.1582
O -1.9655 -0.5482 -0.3181
C -0.2288 1.0135 -0.5408
O -0.8021 1.3014 -1.8140
B 1.3217 1.3354 -0.6757
O 1.8069 1.8088 -1.8445
O 2.1492 1.1340 0.3866
H -0.7458 -0.1350 1.9706
H 0.9061 -0.5171 1.4474
H -0.0499 -1.1128 -0.8381
H -2.1735 -1.4836 -0.2323
H -0.6813 1.6641 0.2203
H -1.6901 0.9302 -1.8085
H 1.0909 1.8775 -2.4860
H 3.0559 1.3775 0.1855

19
O=[N+]([O-])C[C@@H](O)[C@H](O)B(O)O conformer 2, 0.65 kcal/mol
O 2.6574 2.0246 -1.4618
N 2.2645 0.9197 -1.1455
O 2.9123 -0.1168 -1.2724
C 0.9042 0.8231 -0.5279
C 0.3015 -0.5576 -0.6860
O 0.9707 -1.5266 0.1070
C -1.1556 -0.5570 -0.2289
O -1.8761 0.3192 -1.0892
B -1.3367 -0.2165 1.3139
O -0.5260 -0.7057 2.2796
O -2.3750 0.6074 1.6272
H 1.0499 1.0755 0.5225
H 0.2966 1.5805 -1.0118
H 0.3391 -0.8388 -1.7415
H 1.8827 -1.5475 -0.2034
H -1.5030 -1.5875 -0.3803
H -2.5382 0.7675 -0.5571
H 0.1858 -1.2271 1.8850
H -2.4544 0.7635 2.5706

19
O=[N+]([O-])C[C@@H](O)[C@H](O)B(O)O conformer 3, 2.09 kcal/mol
O -0.8948 -2.1603 -2.4868
N -1.1843 -1.8302 -1.3518
O -1.1943 -2.5881 -0.3842
C -1.5047 -0.3976 -1.1063
C -0.2361 0.3579 -0.7334
O -0.6949 1.6843 -0.5424
C 0.4723 -0.2143 0.4973
O -0.4171 -0.5930 1.5474
B 1.4756 0.8434 1.1233
O 1.6083 0.9566 2.4616
O 2.1836 1.6483 0.2788
H -1.9227 -0.0035 -2.0246
H -2.2159 -0.3570 -0.2881
H 0.4650 0.3130 -1.5726
H 0.0798 2.2533 -0.5284
H 1.0488 -1.0887 0.1664
H -0.8264 -1.4279 1.2960
H 0.9806 0.3678 2.8953
H 2.7771 2.2358 0.7526

19
O=[N+]([O-])C[C@@H](O)[C@H](O)B(O)O conformer 4, 10.05 kcal/mol
O 1.0223 3.2336 1.9459
N 0.9804 2.0164 1.9848
O 0.7830 1.3483 2.9887
C 1.2175 1.2741 0.7089
C 0.1191 0.2631 0.4826
O -1.0780 1.0134 0.3116
C 0.3938 -0.5778 -0.7575
O 0.5961 0.2616 -1.8978
B -0.7398 -1.6668 -1.0176
O -0.6687 -2.3998 -2.1557
O -1.7188 -1.7993 -0.0675
H 2.1816 0.7838 0.8223
H 1.2551 2.0156 -0.0792
H 0.0450 -0.3822 1.3596
H -1.8117 0.4157 0.4777
H 1.3430 -1.1043 -0.6161
H -0.1802 0.8253 -1.9661
H -1.3748 -3.0316 -2.2963
H -2.3646 -2.4892 -0.2284